## Calculated effects of one substituent (gas phase, 298.15 K, ±2 kJ/mol)

### Bond dissociation enthalpy

{"substituent": "isopropyl", "molecule": "CC(C)c1cccc(NC(=O)CS(C)(=O)=O)c1", "product": "CC(C)c1cccc(NC(=O)[CH]S(C)(=O)=O)c1 + [H]", "bond_dissociation_enthalpy_kj_per_mol": 415.5}
{"substituent": "methylthio", "molecule": "CSc1cccc(NC(=O)CS(C)(=O)=O)c1", "product": "CSc1cccc(NC(=O)[CH]S(C)(=O)=O)c1 + [H]", "bond_dissociation_enthalpy_kj_per_mol": 415.6}
{"substituent": "ethyl", "molecule": "CCc1cccc(NC(=O)CS(C)(=O)=O)c1", "product": "CCc1cccc(NC(=O)[CH]S(C)(=O)=O)c1 + [H]", "bond_dissociation_enthalpy_kj_per_mol": 415.7}
{"substituent": "methyl", "molecule": "Cc1cccc(NC(=O)CS(C)(=O)=O)c1", "product": "Cc1cccc(NC(=O)[CH]S(C)(=O)=O)c1 + [H]", "bond_dissociation_enthalpy_kj_per_mol": 415.8}
{"substituent": "nitro", "molecule": "CS(=O)(=O)CC(=O)Nc1cccc([N+](=O)[O-])c1", "product": "CS(=O)(=O)[CH]C(=O)Nc1cccc([N+](=O)[O-])c1 + [H]", "bond_dissociation_enthalpy_kj_per_mol": 416.2}
{"substituent": "acetoxy", "molecule": "CC(=O)Oc1cccc(NC(=O)CS(C)(=O)=O)c1", "product": "CC(=O)Oc1cccc(NC(=O)[CH]S(C)(=O)=O)c1 + [H]", "bond_dissociation_enthalpy_kj_per_mol": 416.3}
{"substituent": "chloro", "molecule": "CS(=O)(=O)CC(=O)Nc1cccc(Cl)c1", "product": "CS(=O)(=O)[CH]C(=O)Nc1cccc(Cl)c1 + [H]", "bond_dissociation_enthalpy_kj_per_mol": 416.3}
{"substituent": "fluoro", "molecule": "CS(=O)(=O)CC(=O)Nc1cccc(F)c1", "product": "CS(=O)(=O)[CH]C(=O)Nc1cccc(F)c1 + [H]", "bond_dissociation_enthalpy_kj_per_mol": 416.4}

{"substituent": "dimethylamino", "molecule": "COC(=O)c1cccc(N(C)C)c1", "product": "COC(=O)c1cc[c]c(N(C)C)c1 + [H]", "bond_dissociation_enthalpy_kj_per_mol": 465.7}
{"substituent": "carbamoyl", "molecule": "COC(=O)c1cccc(C(N)=O)c1", "product": "COC(=O)c1cc[c]c(C(N)=O)c1 + [H]", "bond_dissociation_enthalpy_kj_per_mol": 467.1}
{"substituent": "isopropyl", "molecule": "COC(=O)c1cccc(C(C)C)c1", "product": "COC(=O)c1cc[c]c(C(C)C)c1 + [H]", "bond_dissociation_enthalpy_kj_per_mol": 469.2}
{"substituent": "cyclopropyl", "molecule": "COC(=O)c1cccc(C2CC2)c1", "product": "COC(=O)c1cc[c]c(C2CC2)c1 + [H]", "bond_dissociation_enthalpy_kj_per_mol": 470.1}
{"substituent": "methoxy", "molecule": "COC(=O)c1cccc(OC)c1", "product": "COC(=O)c1cc[c]c(OC)c1 + [H]", "bond_dissociation_enthalpy_kj_per_mol": 474.2}
{"substituent": "ethynyl", "molecule": "C#Cc1cccc(C(=O)OC)c1", "product": "C#Cc1[c]ccc(C(=O)OC)c1 + [H]", "bond_dissociation_enthalpy_kj_per_mol": 477.4}
{"substituent": "chloro", "molecule": "COC(=O)c1cccc(Cl)c1", "product": "COC(=O)c1cc[c]c(Cl)c1 + [H]", "bond_dissociation_enthalpy_kj_per_mol": 479.4}
{"substituent": "methylsulfonyl", "molecule": "COC(=O)c1cccc(S(C)(=O)=O)c1", "product": "COC(=O)c1cc[c]c(S(C)(=O)=O)c1 + [H]", "bond_dissociation_enthalpy_kj_per_mol": 479.6}

### Exchange of bromine for amino with N

{"substituent": "trifluoromethoxy", "molecule": "FC(F)(F)OCCBr", "product": "NCCOC(F)(F)F + Br", "reaction_enthalpy_kj_per_mol": 12.1}
{"substituent": "chloro", "molecule": "ClCCBr", "product": "NCCCl + Br", "reaction_enthalpy_kj_per_mol": 16.7}
{"substituent": "bromo", "molecule": "BrCCBr", "product": "NCCBr + Br", "reaction_enthalpy_kj_per_mol": 17.7}
{"substituent": "isopropenyl", "molecule": "C=C(C)CCBr", "product": "C=C(C)CCN + Br", "reaction_enthalpy_kj_per_mol": 21.2}
{"substituent": "silyl", "molecule": "[SiH3]CCBr", "product": "NCC[SiH3] + Br", "reaction_enthalpy_kj_per_mol": 22.5}
{"substituent": "amino", "molecule": "NCCBr", "product": "NCCN + Br", "reaction_enthalpy_kj_per_mol": 23.5}
{"substituent": "cyclopropyl", "molecule": "BrCCC1CC1", "product": "NCCC1CC1 + Br", "reaction_enthalpy_kj_per_mol": 24.9}
{"substituent": "trimethylsilyl", "molecule": "C[Si](C)(C)CCBr", "product": "C[Si](C)(C)CCN + Br", "reaction_enthalpy_kj_per_mol": 25.8}